# Isomers of C9H11NS (computed, gas phase, 298.15 K, machine-learned potential, ±2 kJ/mol)

| isomer | ΔH relative to the lowest isomer listed (kJ/mol) |
| --- | --- |
| CC(C)c1ccc(CC#N)s1 | 0.0 |
| Nc1ccc(S)cc1C1CC1 | 34.0 |
| Sc1cccnc1C1CCC1 | 52.8 |
| C=Cc1cc(SC)ccc1N | 13.9 |
| CSc1ncccc1C1CC1 | 55.7 |
| C=C(C)c1ncccc1SC | 39.7 |
| CSc1cccnc1C1CC1 | 61.9 |
| C#CCc1ccc(N(C)C)s1 | 210.0 |